# Isomers (computed, gas phase, 298.15 K)

## C8H16F3NSi (±2 kJ/mol)

| isomer | ΔH relative to the lowest isomer listed (kJ/mol) |
| --- | --- |
| C[Si](C)(C)[C@@H]1CC[C@H](C(F)(F)F)N1 | 0.0 |
| C[C@@H]1CN([Si](C)(C)C)[C@H]1C(F)(F)F | 3.4 |
| CN(/C=C/[Si](C)(C)C)CC(F)(F)F | 57.0 |
| CN(/C=C/C(F)(F)F)C[Si](C)(C)C | 72.1 |

## C9H14ClN3O2 (±1 kJ/mol)

| isomer | ΔH relative to the lowest isomer listed (kJ/mol) |
| --- | --- |
| N#C[C@@]1(Cl)CCCO[C@H]2CNC[C@]21NO | 0.0 |
| N#C[C@@]1(Cl)CCCO[C@@H]2CNC[C@@]21NO | 8.8 |
| N#C[C@@]1(Cl)CCCO[C@@H]2CNC[C@]21NO | 13.1 |
| N#C[C@@]1(Cl)CCCO[C@H]2CNC[C@@]21NO | 14.1 |